Enthalpies of isomers, computed (gas phase, 298.15 K):

**C5H5ClN2OS (±1.9 kJ/mol)**

| isomer | relative enthalpy (kJ/mol) |
| --- | --- |
| CC(=O)Nc1nc(Cl)cs1 | 0 |
| CC(=O)Nc1csc(Cl)n1 | 7 |
| OCc1cc(S)nc(Cl)n1 | 57 |

**C13H19NO (±3 kJ/mol)**

| isomer | relative enthalpy (kJ/mol) |
| --- | --- |
| CC(C)(C)c1cccc(CCC(N)=O)c1 | 0 |
| CC(C)CC(=O)NCCc1ccccc1 | 26 |
| OCC[C@H]1CC[C@H](c2ccncc2)CC1 | 91 |
| Cc1ccc(C[C@@H](CC=O)N(C)C)cc1 | 160 |
| CN(/C=C/Cc1ccccc1)CCCO | 191 |
| CC(C)CN(C)/C=C/Oc1ccccc1 | 220 |

**C15H14O2S (±1.2 kJ/mol)**

| isomer | relative enthalpy (kJ/mol) |
| --- | --- |
| C[S@@](=O)c1cccc(/C=C\Oc2ccccc2)c1 | 0 |
| C[S@@](=O)c1cccc(/C=C/Oc2ccccc2)c1 | 3 |

**C12H24N4O2S (±1.2 kJ/mol)**

| isomer | relative enthalpy (kJ/mol) |
| --- | --- |
| CN(C)[C@@]12CNCC[C@@H]1[C@](NN)(C(=O)O)C[C@H](S)C2 | 0 |
| CN(C)[C@@]12CNCC[C@@H]1[C@@](NN)(C(=O)O)C[C@H](S)C2 | 2 |
| CN(C)[C@@]12CNCC[C@@H]1[C@@](NN)(C(=O)O)C[C@@H](S)C2 | 28 |
| CN(C)[C@@]12CNCC[C@H]1[C@@](NN)(C(=O)O)C[C@@H](S)C2 | 38 |

**C14H21FN4O4S (±1.4 kJ/mol)**

| isomer | relative enthalpy (kJ/mol) |
| --- | --- |
| CO[C@@H]1C[C@@H]2C[C@@H](S(N)(=O)=O)CC[C@@]21NC(=O)Nc1cc[nH]c1F | 0 |
| CO[C@@H]1C[C@H]2C[C@@H](S(N)(=O)=O)CC[C@@]21NC(=O)Nc1cc[nH]c1F | 26 |
| CO[C@@H]1C[C@@H]2C[C@H](S(N)(=O)=O)CC[C@]21NC(=O)Nc1cc[nH]c1F | 28 |
| CO[C@@H]1C[C@@H]2C[C@@H](S(N)(=O)=O)CC[C@]21NC(=O)Nc1cc[nH]c1F | 34 |

**C4H6N4OS (±1.9 kJ/mol)**

| isomer | relative enthalpy (kJ/mol) |
| --- | --- |
| CC(=O)NNc1csnn1 | 0 |
| ONCSc1ncncn1 | 31 |
| NN[C@@H]1COc2nnsc21 | 125 |

**C15H22ClN5O2 (±1.4 kJ/mol)**

| isomer | relative enthalpy (kJ/mol) |
| --- | --- |
| CNc1cncnc1OC[C@@H]1NC[C@@H]2[C@@H](Cl)[C@H](C=O)CC[C@@H]2N1 | 0 |
| CNc1cncnc1OC[C@@H]1NC[C@@H]2[C@@H](Cl)[C@H](C=O)CC[C@H]2N1 | 4 |
| CNc1cncnc1OC[C@@H]1NC[C@@H]2[C@@H](Cl)[C@@H](C=O)CC[C@@H]2N1 | 10 |
| CNc1cncnc1OC[C@@H]1NC[C@@H]2[C@H](Cl)[C@@H](C=O)CC[C@@H]2N1 | 16 |

**C4H4F3NO3 (±0.9 kJ/mol)**

| isomer | relative enthalpy (kJ/mol) |
| --- | --- |
| O=C1N[C@@H](O)[C@H]1OC(F)(F)F | 0 |
| O=C1N[C@@H](O)[C@@H]1OC(F)(F)F | 4 |